## Isomers of C7H11NO, computed (isolated molecules, 298.15 K, ±0.8 kJ/mol)

isomer: enthalpy above the lowest of these (kJ/mol)
NC(=O)[C@H]1[C@@H]2CCC[C@@H]21: 0.0
NC(=O)[C@@H]1[C@@H]2CCC[C@@H]21: 19.1